**Reaction thermochemistry (calculated, isolated molecules, 298.15 K, machine-learned potential, ±3 kJ/mol)**

reaction: type | ΔH (kJ/mol)
CCc1cccc(OC(C)=O)c1 + nitric acid, O[N+](=O)[O-] -> CCc1cc(OC(C)=O)cc([N+](=O)[O-])c1 + water, O: nitration of the aromatic ring with nitric acid | -127
CCc1cccc(OC(C)=O)c1 + chlorine, ClCl -> CCc1ccc(Cl)c(OC(C)=O)c1 + hydrogen chloride, Cl: chlorination of the aromatic ring | -119
CCc1cccc(OC)c1 + chlorine, ClCl -> CCc1cccc(OC)c1Cl + hydrogen chloride, Cl: chlorination of the aromatic ring | -118
CCc1cccc(OC)c1 + methane, C -> ethane, CC + COc1cccc(C)c1: exchange of groups with methane | 11
CCc1cccc(P(C)C)c1 + chlorine, ClCl -> CC(Cl)c1cccc(P(C)C)c1 + hydrogen chloride, Cl: chlorination of a saturated carbon | -126
CCc1cccc(P(C)C)c1 + chlorine, ClCl -> CCc1ccc(Cl)c(P(C)C)c1 + hydrogen chloride, Cl: chlorination of the aromatic ring | -123
CN(C)c1cccc(-c2cccs2)c1 + nitric acid, O[N+](=O)[O-] -> CN(C)c1cc(-c2cccs2)cc([N+](=O)[O-])c1 + water, O: nitration of the aromatic ring with nitric acid | -132
CN(C)c1cccc(-c2cccs2)c1 + chlorine, ClCl -> CN(C)c1cc(-c2cccs2)ccc1Cl + hydrogen chloride, Cl: chlorination of the aromatic ring | -115